## Bond dissociation enthalpy by substituent, calculated (gas phase, 298.15 K, machine-learned potential, ±0.6 kcal/mol)

| substituent | molecule | product | bond dissociation enthalpy (kcal/mol) |
| --- | --- | --- | --- |
| phenyl | CC(=O)c1ccccc1-c1ccccc1 | CC(=O)c1cc[c]cc1-c1ccccc1 + [H] | 112.8 |
| hydroxy | CC(=O)c1ccccc1O | CC(=O)c1cc[c]cc1O + [H] | 112.4 |
| hydroxymethyl | CC(=O)c1ccccc1CO | CC(=O)c1cc[c]cc1CO + [H] | 112.8 |
| methoxy | COc1ccccc1C(C)=O | COc1c[c]ccc1C(C)=O + [H] | 112.5 |
| H | CC(=O)c1ccccc1 (acetophenone) | CC(=O)c1cc[c]cc1 + [H] | 112.8 |
| methoxycarbonyl | COC(=O)c1ccccc1C(C)=O | COC(=O)c1c[c]ccc1C(C)=O + [H] | 113.2 |
| benzyl | CC(=O)c1ccccc1Cc1ccccc1 | CC(=O)c1cc[c]cc1Cc1ccccc1 + [H] | 112.7 |
| acetoxy | CC(=O)Oc1ccccc1C(C)=O | CC(=O)Oc1c[c]ccc1C(C)=O + [H] | 113.1 |